Isomers of C7H11BO5 (calculated, gas phase, 298.15 K, ±0.2 kcal/mol):

isomer: relative enthalpy (kcal/mol)
C=CO[C@@H](/C=C\B(O)O)OC(C)=O: 0.0
C=CO[C@@H](/C=C/B(O)O)OC(C)=O: 2.8